Computed reaction enthalpies from bond strengths (isolated molecules, 298.15 K, bond dissociation enthalpies in kcal/mol, machine-learned potential, ±0.5 kcal/mol)

C=CCCCCCC=C + hydrogen sulfide (S) -> C=CCCCS + 1-butene (C=CCC); broken C-C in C=CCCCCCC=C 89.1, S-H in hydrogen sulfide (S) 90.9; formed C-S in C=CCCCS 75.3, C-H in 1-butene (C=CCC) 101.6; ΔH 180.0 - 176.9 = 3.1 kcal/mol

O=[N+]([O-])c1nnon1 + ammonia (N) -> Nc1nnon1 + O=[NH+][O-]; broken C-N in O=[N+]([O-])c1nnon1 66.5, N-H in ammonia (N) 107.2; formed C-N in Nc1nnon1 118.0, N-H in O=[NH+][O-] 70.4; ΔH 173.7 - 188.4 = -14.7 kcal/mol